Computed positions (Å), a molecule relaxed and distorted. Atoms in the order of the SMILES, hydrogens last

C=CCC/C=C\CO

30.3 kcal/mol higher:
Positions:
C1 1.569 -1.614 0.204
C2 1.118 -0.835 1.038
C3 1.382 0.723 1.005
C4 0.125 1.506 0.589
C5 -0.237 1.333 -0.793
C6 -1.126 0.581 -1.328
C7 -2.053 -0.432 -0.550
O8 -1.664 -1.744 -0.828
H9 1.351 -2.750 0.253
H10 2.288 -1.408 -0.572
H11 0.464 -1.145 1.791
H12 1.822 0.982 1.952
H13 2.188 0.816 0.272
H14 0.365 2.567 0.848
H15 -0.717 1.184 1.273
H16 0.444 1.954 -1.586
H17 -1.276 0.510 -2.381
H18 -3.026 -0.311 -0.932
H19 -1.995 -0.153 0.477
H20 -0.777 -1.766 -0.550

Relaxed:
Positions:
C1 1.588 -1.719 0.194
C2 1.084 -0.805 1.023
C3 1.388 0.658 0.975
C4 0.147 1.502 0.626
C5 -0.225 1.370 -0.820
C6 -1.163 0.576 -1.345
C7 -2.039 -0.372 -0.588
O8 -1.688 -1.723 -0.866
H9 1.336 -2.766 0.291
H10 2.279 -1.442 -0.591
H11 0.390 -1.124 1.796
H12 1.761 0.976 1.952
H13 2.179 0.848 0.247
H14 0.366 2.549 0.841
H15 -0.676 1.214 1.279
H16 0.379 1.955 -1.507
H17 -1.278 0.554 -2.423
H18 -3.076 -0.269 -0.905
H19 -2.000 -0.177 0.486
H20 -0.751 -1.807 -0.662